One bond to hydrogen stretched or pressed: calculated positions (Å) and forces (eV/Å, ±0.009); atoms in the order of the SMILES, hydrogens last

molecule        bond     relaxed length (Å)  length (Å)  force on H, away from its neighbour (eV/Å)  energy above the relaxed shape (eV)
C[SiH2]OCP(C)C  Si2–H11  1.480               1.303       4.766                                       0.370

# C[SiH2]OCP(C)C

atom  x (Å)   y (Å)   z (Å)   Fx (eV/Å)  Fy (eV/Å)  Fz (eV/Å)
C1    -0.960  2.482   1.695   -0.046     -0.034     0.053
Si2   -1.322  1.756   0.034   -1.004     -2.932     3.342
O3    -0.389  0.414   -0.127  0.052      -0.120     0.015
C4    -0.440  -0.376  -1.307  -0.015     0.039      0.030
P5    0.697   -1.827  -1.259  0.023      -0.003     -0.003
C6    2.240   -0.964  -0.765  -0.007     -0.006     -0.007
C7    0.209   -2.524  0.366   -0.004     -0.013     0.007
H8    -1.555  3.381   1.855   0.003      0.003      0.007
H9    0.092   2.751   1.779   0.019      0.002      0.003
H10   -1.197  1.773   2.487   0.011      0.012      0.017
H11   -1.046  2.597   -0.922  1.011      3.079      -3.495
H12   -2.750  1.386   -0.095  -0.044     -0.035     0.042
H13   -0.171  0.225   -2.182  0.007      -0.001     -0.014
H14   -1.455  -0.756  -1.470  -0.006     -0.006     0.005
H15   2.075   -0.323  0.099   0.000      0.007      0.005
H16   2.605   -0.363  -1.597  0.001      -0.006     0.004
H17   3.000   -1.706  -0.526  0.002      0.000      -0.004
H18   0.206   -1.761  1.142   -0.002     -0.003     -0.007
H19   -0.785  -2.965  0.289   0.006      0.004      0.004
H20   0.906   -3.316  0.637   -0.008     0.012      -0.006